Conformers, computed (isolated molecules, atoms numbered as in the SMILES, hydrogens last, from a machine-learned potential, ±0.4 kJ/mol)

**C=C[C@@H](O/C=C/C(C)(C)C)S(C)(=O)=O**

conformer,shape,ΔE (kJ/mol)
1,C1-C2-C3-O4 2°; C2-C3-O4-C5 -158°; C3-O4-C5-C6 -175°; C5-C6-C7-C8 122°; C2-C3-S11-C12 -67°,0.0
2,C1-C2-C3-O4 2°; C2-C3-O4-C5 -160°; C3-O4-C5-C6 -169°; C5-C6-C7-C8 -120°; C2-C3-S11-C12 -68°,0.1
3,C1-C2-C3-O4 3°; C2-C3-O4-C5 -143°; C3-O4-C5-C6 -16°; C5-C6-C7-C8 1°; C2-C3-S11-C12 -67°,3.4
4,C1-C2-C3-O4 158°; C2-C3-O4-C5 -157°; C3-O4-C5-C6 172°; C5-C6-C7-C8 121°; C2-C3-S11-C12 -58°,7.2
5,C1-C2-C3-O4 13°; C2-C3-O4-C5 61°; C3-O4-C5-C6 177°; C5-C6-C7-C8 122°; C2-C3-S11-C12 -177°,8.4

**C=C[C@@H](O/C=C\C(C)(C)C)S(C)(=O)=O**

conformer,shape,ΔE (kJ/mol)
1,C1-C2-C3-O4 -1°; C2-C3-O4-C5 -159°; C3-O4-C5-C6 -179°; C5-C6-C7-C8 175°; C2-C3-S11-C12 -70°,0.0
2,C1-C2-C3-O4 14°; C2-C3-O4-C5 61°; C3-O4-C5-C6 175°; C5-C6-C7-C8 -179°; C2-C3-S11-C12 -175°,9.5
3,C1-C2-C3-O4 134°; C2-C3-O4-C5 -70°; C3-O4-C5-C6 163°; C5-C6-C7-C8 -178°; C2-C3-S11-C12 -173°,10.8
4,C1-C2-C3-O4 135°; C2-C3-O4-C5 -63°; C3-O4-C5-C6 -168°; C5-C6-C7-C8 -177°; C2-C3-S11-C12 -170°,11.7
5,C1-C2-C3-O4 -5°; C2-C3-O4-C5 -83°; C3-O4-C5-C6 175°; C5-C6-C7-C8 117°; C2-C3-S11-C12 179°,13.5

**F[C@@H]1C[C@@H](Cc2ccccn2)C[C@@H]2NCSC[C@@H]12**

conformer,shape,ΔE (kJ/mol)
1,C3-C4-C5-C6 -60°; C4-C5-C6-C7 119°; F1 on C2 equatorial; C5 on C4 axial; N14 on C13 equatorial; C17 on C18 equatorial; C12 on C13 equatorial; C2 on C18 equatorial,0.0
2,C3-C4-C5-C6 82°; C4-C5-C6-C7 95°; F1 on C2 equatorial; C5 on C4 axial; N14 on C13 equatorial; C17 on C18 equatorial; C12 on C13 equatorial; C2 on C18 equatorial,7.2
3,C3-C4-C5-C6 -180°; C4-C5-C6-C7 -119°,18.4
4,C3-C4-C5-C6 -67°; C4-C5-C6-C7 110°,18.9
5,C3-C4-C5-C6 -178°; C4-C5-C6-C7 79°,19.6

**F[C@@H]1C[C@@H](Cc2ccccn2)C[C@H]2NCSC[C@H]12**

conformer,shape,ΔE (kJ/mol)
1,C3-C4-C5-C6 -63°; C4-C5-C6-C7 116°,0.0
2,C3-C4-C5-C6 65°; C4-C5-C6-C7 93°,0.8
3,C3-C4-C5-C6 -174°; C4-C5-C6-C7 74°,1.2
4,C3-C4-C5-C6 178°; C4-C5-C6-C7 75°,6.8

**F[C@@H]1C[C@H](Cc2ccccn2)C[C@@H]2NCSC[C@H]12**

conformer,shape,ΔE (kJ/mol)
1,C3-C4-C5-C6 175°; C4-C5-C6-C7 117°; F1 on C2 equatorial; C5 on C4 equatorial; N14 on C13 equatorial; C17 on C18 axial; C12 on C13 axial; C2 on C18 equatorial,0.0
2,C3-C4-C5-C6 -59°; C4-C5-C6-C7 96°; F1 on C2 equatorial; C5 on C4 equatorial; N14 on C13 equatorial; C17 on C18 axial; C12 on C13 axial; C2 on C18 equatorial,2.7
3,C3-C4-C5-C6 179°; C4-C5-C6-C7 -76°; F1 on C2 equatorial; C5 on C4 equatorial; N14 on C13 equatorial; C17 on C18 axial; C12 on C13 axial; C2 on C18 equatorial,2.8
4,C3-C4-C5-C6 65°; C4-C5-C6-C7 82°; F1 on C2 equatorial; C5 on C4 equatorial; N14 on C13 equatorial; C17 on C18 axial; C12 on C13 axial; C2 on C18 equatorial,3.0

**CC(=O)N[C@@H]1CCO[C@@H](S(=O)(=O)c2ccccc2)C1**

conformer,shape,ΔE (kJ/mol)
1,C1-C2-N4-C5 179°; C2-N4-C5-C6 -73°; O8-C9-S10-O11 60°; C9-S10-C13-C14 -89°; N4 on C5 equatorial; S10 on C9 axial,0.0
2,C1-C2-N4-C5 12°; C2-N4-C5-C6 -154°; O8-C9-S10-O11 60°; C9-S10-C13-C14 92°; N4 on C5 equatorial; S10 on C9 axial,5.0
3,C1-C2-N4-C5 -174°; C2-N4-C5-C6 -161°; O8-C9-S10-O11 58°; C9-S10-C13-C14 89°,8.4
4,C1-C2-N4-C5 -179°; C2-N4-C5-C6 62°; O8-C9-S10-O11 89°; C9-S10-C13-C14 82°; N4 on C5 equatorial; S10 on C9 axial,10.5
5,C1-C2-N4-C5 10°; C2-N4-C5-C6 -150°; O8-C9-S10-O11 85°; C9-S10-C13-C14 78°; N4 on C5 equatorial; S10 on C9 axial,14.5